Relaxed molecules: calculated positions (Å); atoms in the order of the SMILES, hydrogens last

# C=CC/C(=C\[C@H]1CO1)C1CC1

25
C=CC/C(=C\[C@H]1CO1)C1CC1
C -3.315 -0.041 -0.081
C -2.103 -0.570 -0.232
C -1.034 -0.010 -1.127
C 0.213 0.353 -0.351
C 1.244 -0.484 -0.181
C 1.330 -1.862 -0.690
C 2.631 -2.467 -0.987
O 1.938 -2.811 0.208
C 0.187 1.709 0.256
C -0.452 1.903 1.612
C 1.030 2.083 1.438
H -4.046 -0.490 0.575
H -3.605 0.856 -0.612
H -1.837 -1.466 0.322
H -0.799 -0.734 -1.907
H -1.419 0.882 -1.626
H 2.104 -0.160 0.393
H 0.469 -2.264 -1.209
H 3.526 -1.875 -0.842
H 2.696 -3.257 -1.726
H -0.008 2.506 -0.452
H -0.784 1.011 2.120
H -1.065 2.777 1.765
H 1.427 3.085 1.468
H 1.671 1.327 1.867

# COCC1=C[C@H](OC)C1

21
COCC1=C[C@H](OC)C1
C 0.041 -2.005 -2.211
O -0.763 -2.452 -1.140
C -1.670 -1.457 -0.710
C -0.981 -0.301 -0.076
C -1.061 1.033 -0.202
C -0.089 1.293 0.918
O 1.043 2.028 0.536
C 1.952 2.164 1.606
C 0.074 -0.262 1.013
H -0.577 -1.717 -3.067
H 0.658 -1.151 -1.925
H 0.681 -2.835 -2.495
H -2.287 -1.110 -1.547
H -2.321 -1.947 0.015
H -1.631 1.695 -0.836
H -0.536 1.731 1.820
H 1.492 2.689 2.448
H 2.798 2.739 1.242
H 2.305 1.189 1.954
H 1.061 -0.596 0.695
H -0.185 -0.730 1.964

# O=C(Cl)/C=C\[C@H](O)c1cccs1

19
O=C(Cl)/C=C\[C@H](O)c1cccs1
O -1.034 -0.491 -2.327
C -0.455 -1.530 -2.264
Cl -0.953 -2.894 -3.301
C 0.684 -1.885 -1.404
C 1.341 -0.994 -0.651
C 1.066 0.474 -0.509
O 2.337 1.063 -0.270
C 0.112 0.717 0.626
C -1.228 0.983 0.558
C -1.827 1.095 1.843
C -0.928 0.911 2.854
S 0.647 0.602 2.261
H 0.985 -2.920 -1.414
H 2.171 -1.343 -0.048
H 0.612 0.865 -1.420
H 2.200 1.994 -0.082
H -1.755 1.081 -0.378
H -2.870 1.313 2.007
H -1.102 0.961 3.915

# C=C(C)[C@@H]1CC[C@H](CF)CC1

28
C=C(C)[C@@H]1CC[C@H](CF)CC1
C -1.189 -2.300 0.108
C -1.436 -1.167 -0.555
C -2.844 -0.651 -0.666
C -0.378 -0.365 -1.286
C 1.062 -0.826 -1.048
C 1.579 -0.475 0.347
C 1.435 1.015 0.640
C 1.877 1.348 2.045
F 3.217 1.024 2.224
C -0.010 1.461 0.429
C -0.469 1.139 -0.988
H -0.196 -2.709 0.211
H -1.998 -2.856 0.563
H -3.091 -0.413 -1.704
H -3.556 -1.388 -0.303
H -2.981 0.265 -0.089
H -0.600 -0.493 -2.352
H 1.156 -1.897 -1.231
H 1.697 -0.330 -1.787
H 1.020 -1.029 1.105
H 2.624 -0.770 0.441
H 2.073 1.576 -0.051
H 1.302 0.778 2.778
H 1.769 2.413 2.252
H -0.106 2.533 0.620
H -0.655 0.947 1.149
H 0.176 1.666 -1.696
H -1.481 1.506 -1.156

# CC(C)CCCC1CCC1

30
CC(C)CCCC1CCC1
C -0.131 0.687 -4.066
C -0.551 0.944 -2.623
C -2.041 0.671 -2.453
C 0.299 0.108 -1.669
C 0.065 0.390 -0.191
C 1.027 -0.372 0.712
C 0.785 -0.106 2.181
C -0.522 -0.622 2.828
C 0.290 -0.931 4.105
C 1.565 -0.922 3.235
H -0.312 -0.357 -4.332
H 0.929 0.891 -4.212
H -0.696 1.309 -4.759
H -0.367 2.000 -2.395
H -2.389 0.911 -1.449
H -2.257 -0.383 -2.642
H -2.626 1.262 -3.158
H 0.117 -0.954 -1.870
H 1.354 0.287 -1.896
H 0.172 1.463 -0.006
H -0.960 0.129 0.085
H 0.928 -1.446 0.526
H 2.057 -0.106 0.454
H 0.895 0.961 2.392
H -1.366 0.059 2.907
H -0.850 -1.541 2.339
H 0.051 -1.838 4.656
H 0.276 -0.085 4.791
H 2.473 -0.491 3.651
H 1.786 -1.920 2.854

# O=C[C@H](/C=C\c1ccc(Cl)cc1)C(F)(F)F

24
O=C[C@H](/C=C\c1ccc(Cl)cc1)C(F)(F)F
O -1.412 0.470 -2.719
C -2.177 0.085 -1.872
C -1.879 0.197 -0.382
C -1.432 -1.141 0.136
C -0.176 -1.483 0.452
C 1.043 -0.667 0.362
C 1.307 0.202 -0.700
C 2.477 0.953 -0.729
C 3.391 0.832 0.308
Cl 4.847 1.765 0.274
C 3.164 -0.041 1.364
C 1.998 -0.790 1.379
C -3.117 0.667 0.352
F -3.563 1.818 -0.163
F -2.876 0.867 1.646
F -4.117 -0.221 0.258
H -3.124 -0.412 -2.140
H -1.109 0.955 -0.244
H -2.213 -1.878 0.274
H -0.038 -2.474 0.869
H 0.617 0.281 -1.529
H 2.682 1.618 -1.554
H 3.892 -0.130 2.157
H 1.818 -1.475 2.197

# CC(=O)CCC(=O)/C=C(\O)Cl

20
CC(=O)CCC(=O)/C=C(\O)Cl
C 1.577 2.704 -0.590
C 1.448 1.240 -0.277
O 1.782 0.378 -1.059
C 0.874 0.889 1.082
C 0.418 -0.554 1.143
C -0.743 -0.814 0.216
O -1.377 0.136 -0.268
C -1.097 -2.185 -0.061
C -2.153 -2.425 -0.880
O -2.886 -1.501 -1.442
Cl -2.638 -4.022 -1.268
H 0.577 3.109 -0.757
H 2.179 2.846 -1.481
H 2.010 3.244 0.253
H 0.056 1.571 1.307
H 1.655 1.073 1.824
H 1.229 -1.230 0.876
H 0.096 -0.818 2.153
H -0.533 -3.002 0.356
H -2.477 -0.637 -1.129

# NC(=O)/N=C/C=C\Oc1ccccc1

24
NC(=O)/N=C/C=C\Oc1ccccc1
N -5.030 2.734 0.206
C -3.803 2.325 -0.183
O -3.310 2.579 -1.262
N -3.195 1.553 0.863
C -2.025 1.118 0.568
C -1.281 0.325 1.517
C -0.046 -0.140 1.281
O 0.630 0.169 0.149
C 1.669 -0.658 -0.218
C 1.655 -2.024 0.032
C 2.730 -2.799 -0.395
C 3.793 -2.218 -1.074
C 3.782 -0.849 -1.330
C 2.722 -0.063 -0.901
H -5.572 3.311 -0.408
H -5.354 2.509 1.125
H -1.579 1.338 -0.402
H -1.740 0.101 2.468
H 0.494 -0.745 1.999
H 0.810 -2.483 0.527
H 2.725 -3.863 -0.206
H 4.621 -2.826 -1.408
H 4.603 -0.390 -1.862
H 2.693 1.001 -1.085